## Computed bond dissociation enthalpies of CC(C)(C)N1CC1 (gas phase, 298.15 K, ±0.019 eV)

| bond | radicals formed | bond dissociation enthalpy (eV) |
| --- | --- | --- |
| C-H | CC(C)(C)N1[CH]C1 + hydrogen atom, [H] | 4.465 |
| C-H | [CH2]C(C)(C)N1CC1 + hydrogen atom, [H] | 4.463 |
| C-C | methyl radical, [CH3] + C[C](C)N1CC1 | 3.559 |
| C-N | tert-butyl radical, C[C](C)C + C1C[N]1 | 3.324 |